## Electron affinities of radicals, calculated (gas phase, 298.15 K, from a machine-learned potential, ±0.6 kcal/mol)

{"radical": "CN(C)C1CCC(=O)[C](Cc2ccccc2)C1", "anion": "CN(C)C1CCC(=O)[C-](Cc2ccccc2)C1", "electron_affinity_kcal_per_mol": 42.4}
{"radical": "COC(=O)[C]1CCCC1C(=O)OO", "anion": "COC(=O)[C-]1CCCC1C(=O)OO", "electron_affinity_kcal_per_mol": 44.1}
{"radical": "CN(C)C1C[CH]C(=O)C(Cc2ccccc2)C1", "anion": "CN(C)C1C[CH-]C(=O)C(Cc2ccccc2)C1", "electron_affinity_kcal_per_mol": 44.8}
{"radical": "COC(=O)C1CCC[C]1C(=O)OO", "anion": "COC(=O)C1CCC[C-]1C(=O)OO", "electron_affinity_kcal_per_mol": 49.6}
{"radical": "COC(=O)C1CCCC1C(=O)O[O]", "anion": "COC(=O)C1CCCC1C(=O)O[O-]", "electron_affinity_kcal_per_mol": 54.4}